**Calculated geometry and vibrations of C=C[C@@H](O/C=C\C#CC)[C@@H]1CO1, C10H12O2 (isolated molecules, Å, at the energy minimum)**

Frequencies (harmonic, cm-1): 14, 19, 48, 65, 71, 116, 154, 182, 208, 253, 289, 338, 347, 391, 420, 549, 564, 587, 636, 696, 732, 819, 835, 881, 914, 960, 986, 994, 1010, 1017, 1039, 1054, 1057, 1107, 1118, 1165, 1175, 1189, 1207, 1274, 1282, 1319, 1329, 1382, 1418, 1434, 1446, 1452, 1491, 1493, 1532, 1689, 1697, 2297, 2996, 3044, 3116, 3120, 3122, 3128, 3157, 3169, 3191, 3211, 3225, 3257
Zero-point energy: 122.2 kcal/mol
Entropy at 298.15 K (vibrations below 60 cm^-1 counted as 60): 486.8 J/(mol K)
Rotational constants (GHz): 1.258, 0.544, 0.465

24
C=C[C@@H](O/C=C\C#CC)[C@@H]1CO1 C10H12O2
C -0.09 -0.21 2.80
C -1.30 0.12 2.35
C -1.58 0.59 0.95
O -0.37 0.65 0.23
C -0.33 1.48 -0.83
C 0.72 1.52 -1.66
C 1.86 0.68 -1.52
C 2.83 -0.03 -1.41
C 4.01 -0.88 -1.28
C -2.57 -0.33 0.29
C -2.14 -1.33 -0.68
O -2.79 -0.12 -1.10
H 0.78 -0.14 2.17
H 0.04 -0.55 3.82
H -2.17 0.05 2.99
H -2.02 1.60 0.99
H -1.20 2.12 -0.98
H 0.69 2.23 -2.47
H 4.25 -1.35 -2.23
H 3.82 -1.67 -0.56
H 4.87 -0.31 -0.95
H -3.48 -0.51 0.86
H -1.09 -1.39 -0.93
H -2.73 -2.23 -0.82